## Electron affinities of radicals, calculated (isolated molecules, 298.15 K, machine-learned potential, ±2 kJ/mol)

radical	anion	electron affinity (kJ/mol)
[CH2]C(=O)CCNOC(C)=O	[CH2-]C(=O)CCNOC(C)=O	199
CC(=O)[CH]CNOC(C)=O	CC(=O)[CH-]CNOC(C)=O	220
CC(=O)CC[N]OC(C)=O	CC(=O)CC[N-]OC(C)=O	142
[CH2]C(=O)ONCCC(C)=O	[CH2-]C(=O)ONCCC(C)=O	221